**Bond dissociation enthalpies, computed (isolated molecules, 298.15 K, some bonds left out, from a machine-learned potential, ±2 kJ/mol)**

CC(=O)OC1CC(N)OC1=O:

{"bond": "C-O", "radicals_formed": "CC([O])=O + NC1C[CH]C(=O)O1", "bond_dissociation_enthalpy_kj_per_mol": 342.4}
{"bond": "C-N", "radicals_formed": "CC(=O)OC1C[CH]OC1=O + [NH2]", "bond_dissociation_enthalpy_kj_per_mol": 388.5}
{"bond": "C-H", "radicals_formed": "CC(=O)O[C]1CC(N)OC1=O + [H]", "bond_dissociation_enthalpy_kj_per_mol": 392.8}
{"bond": "C-C", "radicals_formed": "[CH3] + NC1CC(O[C]=O)C(=O)O1", "bond_dissociation_enthalpy_kj_per_mol": 406.1}
{"bond": "C-H", "radicals_formed": "CC(=O)OC1C[C](N)OC1=O + [H]", "bond_dissociation_enthalpy_kj_per_mol": 406.2}
{"bond": "C-H", "radicals_formed": "CC(=O)OC1[CH]C(N)OC1=O + [H]", "bond_dissociation_enthalpy_kj_per_mol": 413.7}
{"bond": "C-H", "radicals_formed": "[CH2]C(=O)OC1CC(N)OC1=O + [H]", "bond_dissociation_enthalpy_kj_per_mol": 414.9}
{"bond": "C-O", "radicals_formed": "C[C]=O + NC1CC([O])C(=O)O1", "bond_dissociation_enthalpy_kj_per_mol": 416.0}
{"bond": "N-H", "radicals_formed": "CC(=O)OC1CC([NH])OC1=O + [H]", "bond_dissociation_enthalpy_kj_per_mol": 440.1}

N#CCCC[N+](=O)[O-]:

{"bond": "C-N", "radicals_formed": "[CH2]CCC#N + O=[N+][O-]", "bond_dissociation_enthalpy_kj_per_mol": 254.1}
{"bond": "C-C", "radicals_formed": "[CH2]C#N + [CH2]C[N+](=O)[O-]", "bond_dissociation_enthalpy_kj_per_mol": 348.4}
{"bond": "C-C", "radicals_formed": "[CH2]CC#N + [CH2][N+](=O)[O-]", "bond_dissociation_enthalpy_kj_per_mol": 378.9}
{"bond": "C-H", "radicals_formed": "N#C[CH]CC[N+](=O)[O-] + [H]", "bond_dissociation_enthalpy_kj_per_mol": 391.1}
{"bond": "C-H", "radicals_formed": "N#CCC[CH][N+](=O)[O-] + [H]", "bond_dissociation_enthalpy_kj_per_mol": 405.9}
{"bond": "C-H", "radicals_formed": "N#CC[CH]C[N+](=O)[O-] + [H]", "bond_dissociation_enthalpy_kj_per_mol": 418.7}
{"bond": "C-C", "radicals_formed": "[C]#N + [CH2]CC[N+](=O)[O-]", "bond_dissociation_enthalpy_kj_per_mol": 501.7}

CC(=O)COC(=O)C(O)C(C)(C)C:

{"bond": "C-C", "radicals_formed": "CC(=O)COC(=O)[CH]O + C[C](C)C", "bond_dissociation_enthalpy_kj_per_mol": 302.1}
{"bond": "C-C", "radicals_formed": "C[C]=O + [CH2]OC(=O)C(O)C(C)(C)C", "bond_dissociation_enthalpy_kj_per_mol": 341.6}
{"bond": "C-H", "radicals_formed": "CC(=O)COC(=O)[C](O)C(C)(C)C + [H]", "bond_dissociation_enthalpy_kj_per_mol": 353.2}
{"bond": "C-C", "radicals_formed": "[CH3] + CC(C)(C)C(O)C(=O)OC[C]=O", "bond_dissociation_enthalpy_kj_per_mol": 355.1}
{"bond": "C-C", "radicals_formed": "C[C](C)C(O)C(=O)OCC(C)=O + [CH3]", "bond_dissociation_enthalpy_kj_per_mol": 362.6}
{"bond": "C-O", "radicals_formed": "CC(=O)COC(=O)[CH]C(C)(C)C + [OH]", "bond_dissociation_enthalpy_kj_per_mol": 375.4}
{"bond": "C-C", "radicals_formed": "CC(=O)CO[C]=O + CC(C)(C)[CH]O", "bond_dissociation_enthalpy_kj_per_mol": 381.7}
{"bond": "C-H", "radicals_formed": "[CH2]C(=O)COC(=O)C(O)C(C)(C)C + [H]", "bond_dissociation_enthalpy_kj_per_mol": 399.4}
{"bond": "C-O", "radicals_formed": "CC(=O)C[O] + CC(C)(C)C(O)[C]=O", "bond_dissociation_enthalpy_kj_per_mol": 413.5}
{"bond": "C-H", "radicals_formed": "[CH2]C(C)(C)C(O)C(=O)OCC(C)=O + [H]", "bond_dissociation_enthalpy_kj_per_mol": 421.5}
{"bond": "O-H", "radicals_formed": "CC(=O)COC(=O)C([O])C(C)(C)C + [H]", "bond_dissociation_enthalpy_kj_per_mol": 448.6}

C=CCC1CCO1:

{"bond": "C-C", "radicals_formed": "[CH2]C=C + [CH]1CCO1", "bond_dissociation_enthalpy_kj_per_mol": 308.7}
{"bond": "C-H", "radicals_formed": "C=C[CH]C1CCO1 + [H]", "bond_dissociation_enthalpy_kj_per_mol": 362.7}
{"bond": "C-H", "radicals_formed": "C=CC[C]1CCO1 + [H]", "bond_dissociation_enthalpy_kj_per_mol": 395.0}
{"bond": "C-H", "radicals_formed": "C=CCC1C[CH]O1 + [H]", "bond_dissociation_enthalpy_kj_per_mol": 398.8}
{"bond": "C-C", "radicals_formed": "[CH]=C + [CH2]C1CCO1", "bond_dissociation_enthalpy_kj_per_mol": 421.3}
{"bond": "C-H", "radicals_formed": "C=CCC1[CH]CO1 + [H]", "bond_dissociation_enthalpy_kj_per_mol": 427.3}
{"bond": "C-H", "radicals_formed": "C=[C]CC1CCO1 + [H]", "bond_dissociation_enthalpy_kj_per_mol": 451.8}
{"bond": "C-H", "radicals_formed": "[CH]=CCC1CCO1 + [H]", "bond_dissociation_enthalpy_kj_per_mol": 464.0}

Nc1cc2ccccc2o1:

{"bond": "N-H", "radicals_formed": "[NH]c1cc2ccccc2o1 + [H]", "bond_dissociation_enthalpy_kj_per_mol": 334.1}
{"bond": "C-N", "radicals_formed": "[NH2] + [c]1cc2ccccc2o1", "bond_dissociation_enthalpy_kj_per_mol": 471.9}
{"bond": "C-H", "radicals_formed": "Nc1cc2c[c]ccc2o1 + [H]", "bond_dissociation_enthalpy_kj_per_mol": 472.6}
{"bond": "C-H", "radicals_formed": "Nc1cc2cc[c]cc2o1 + [H]", "bond_dissociation_enthalpy_kj_per_mol": 473.7}
{"bond": "C-H", "radicals_formed": "Nc1cc2[c]cccc2o1 + [H]", "bond_dissociation_enthalpy_kj_per_mol": 474.0}
{"bond": "C-H", "radicals_formed": "Nc1cc2ccc[c]c2o1 + [H]", "bond_dissociation_enthalpy_kj_per_mol": 480.2}
{"bond": "C-H", "radicals_formed": "Nc1[c]c2ccccc2o1 + [H]", "bond_dissociation_enthalpy_kj_per_mol": 505.6}

CC(=O)OC1CCCC(C(=O)O)O1:

{"bond": "C-H", "radicals_formed": "CC(=O)OC1CCC[C](C(=O)O)O1 + [H]", "bond_dissociation_enthalpy_kj_per_mol": 372.2}
{"bond": "C-C", "radicals_formed": "CC(=O)OC1CCC[CH]O1 + O=[C]O", "bond_dissociation_enthalpy_kj_per_mol": 377.6}
{"bond": "C-O", "radicals_formed": "CC([O])=O + O=C(O)C1CCC[CH]O1", "bond_dissociation_enthalpy_kj_per_mol": 386.4}
{"bond": "C-C", "radicals_formed": "[CH3] + O=[C]OC1CCCC(C(=O)O)O1", "bond_dissociation_enthalpy_kj_per_mol": 398.5}
{"bond": "C-H", "radicals_formed": "CC(=O)O[C]1CCCC(C(=O)O)O1 + [H]", "bond_dissociation_enthalpy_kj_per_mol": 401.5}
{"bond": "C-O", "radicals_formed": "C[C]=O + [O]C1CCCC(C(=O)O)O1", "bond_dissociation_enthalpy_kj_per_mol": 411.9}
{"bond": "C-H", "radicals_formed": "[CH2]C(=O)OC1CCCC(C(=O)O)O1 + [H]", "bond_dissociation_enthalpy_kj_per_mol": 412.4}
{"bond": "C-H", "radicals_formed": "CC(=O)OC1C[CH]CC(C(=O)O)O1 + [H]", "bond_dissociation_enthalpy_kj_per_mol": 417.3}
{"bond": "C-H", "radicals_formed": "CC(=O)OC1CC[CH]C(C(=O)O)O1 + [H]", "bond_dissociation_enthalpy_kj_per_mol": 421.9}
{"bond": "C-H", "radicals_formed": "CC(=O)OC1[CH]CCC(C(=O)O)O1 + [H]", "bond_dissociation_enthalpy_kj_per_mol": 424.4}
{"bond": "C-O", "radicals_formed": "CC(=O)OC1CCCC([C]=O)O1 + [OH]", "bond_dissociation_enthalpy_kj_per_mol": 462.6}
{"bond": "O-H", "radicals_formed": "CC(=O)OC1CCCC(C([O])=O)O1 + [H]", "bond_dissociation_enthalpy_kj_per_mol": 465.1}

c1ccc(C2CNCCO2)cc1:

{"bond": "C-H", "radicals_formed": "c1ccc([C]2CNCCO2)cc1 + [H]", "bond_dissociation_enthalpy_kj_per_mol": 362.3}
{"bond": "C-H", "radicals_formed": "[CH]1COC(c2ccccc2)CN1 + [H]", "bond_dissociation_enthalpy_kj_per_mol": 388.8}
{"bond": "C-H", "radicals_formed": "[CH]1NCCOC1c1ccccc1 + [H]", "bond_dissociation_enthalpy_kj_per_mol": 390.6}
{"bond": "N-H", "radicals_formed": "c1ccc(C2C[N]CCO2)cc1 + [H]", "bond_dissociation_enthalpy_kj_per_mol": 396.1}
{"bond": "C-H", "radicals_formed": "[CH]1CNCC(c2ccccc2)O1 + [H]", "bond_dissociation_enthalpy_kj_per_mol": 407.4}
{"bond": "C-C", "radicals_formed": "[c]1ccccc1 + [CH]1CNCCO1", "bond_dissociation_enthalpy_kj_per_mol": 425.3}
{"bond": "C-H", "radicals_formed": "[c]1ccccc1C1CNCCO1 + [H]", "bond_dissociation_enthalpy_kj_per_mol": 470.1}
{"bond": "C-H", "radicals_formed": "[c]1cccc(C2CNCCO2)c1 + [H]", "bond_dissociation_enthalpy_kj_per_mol": 470.2}
{"bond": "C-H", "radicals_formed": "[c]1ccc(C2CNCCO2)cc1 + [H]", "bond_dissociation_enthalpy_kj_per_mol": 471.9}

CC(C)(C)c1cccc(C(=O)NC[N+](=O)[O-])c1:

{"bond": "C-N", "radicals_formed": "[CH2]NC(=O)c1cccc(C(C)(C)C)c1 + O=[N+][O-]", "bond_dissociation_enthalpy_kj_per_mol": 231.1}
{"bond": "C-C", "radicals_formed": "[CH3] + C[C](C)c1cccc(C(=O)NC[N+](=O)[O-])c1", "bond_dissociation_enthalpy_kj_per_mol": 318.3}
{"bond": "C-H", "radicals_formed": "CC(C)(C)c1cccc(C(=O)N[CH][N+](=O)[O-])c1 + [H]", "bond_dissociation_enthalpy_kj_per_mol": 365.0}
{"bond": "C-N", "radicals_formed": "CC(C)(C)c1cccc(C([NH])=O)c1 + [CH2][N+](=O)[O-]", "bond_dissociation_enthalpy_kj_per_mol": 399.9}
{"bond": "C-N", "radicals_formed": "CC(C)(C)c1cccc([C]=O)c1 + [NH]C[N+](=O)[O-]", "bond_dissociation_enthalpy_kj_per_mol": 400.8}
{"bond": "C-C", "radicals_formed": "C[C](C)C + O=C(NC[N+](=O)[O-])c1c[c]ccc1", "bond_dissociation_enthalpy_kj_per_mol": 415.9}
{"bond": "C-H", "radicals_formed": "[CH2]C(C)(C)c1cccc(C(=O)NC[N+](=O)[O-])c1 + [H]", "bond_dissociation_enthalpy_kj_per_mol": 428.2}
{"bond": "C-C", "radicals_formed": "CC(C)(C)c1c[c]ccc1 + O=[C]NC[N+](=O)[O-]", "bond_dissociation_enthalpy_kj_per_mol": 436.5}
{"bond": "N-H", "radicals_formed": "CC(C)(C)c1cccc(C(=O)[N]C[N+](=O)[O-])c1 + [H]", "bond_dissociation_enthalpy_kj_per_mol": 458.7}
{"bond": "C-H", "radicals_formed": "CC(C)(C)c1[c]c(C(=O)NC[N+](=O)[O-])ccc1 + [H]", "bond_dissociation_enthalpy_kj_per_mol": 459.0}
{"bond": "C-H", "radicals_formed": "CC(C)(C)c1cc[c]c(C(=O)NC[N+](=O)[O-])c1 + [H]", "bond_dissociation_enthalpy_kj_per_mol": 465.9}
{"bond": "C-H", "radicals_formed": "CC(C)(C)c1[c]ccc(C(=O)NC[N+](=O)[O-])c1 + [H]", "bond_dissociation_enthalpy_kj_per_mol": 467.2}
{"bond": "C-H", "radicals_formed": "CC(C)(C)c1c[c]cc(C(=O)NC[N+](=O)[O-])c1 + [H]", "bond_dissociation_enthalpy_kj_per_mol": 471.9}